**Computed bond dissociation enthalpies (isolated molecules, 298.15 K, machine-learned potential, ±1.8 kJ/mol)**

CC(C)CCCCN:

| bond | radicals formed | bond dissociation enthalpy (kJ/mol) |
| --- | --- | --- |
| C-C | [CH3] (methyl radical) + C[CH]CCCCN | 369 |
| C-C | C[CH]C (isopropyl radical) + [CH2]CCCN | 365 |
| C-C | [CH2]C(C)C + [CH2]CCN | 370 |
| C-C | [CH2]CC(C)C + [CH2]CN | 372 |
| C-C | [CH2]CCC(C)C + [CH2]N | 342 |
| C-N | [CH2]CCCC(C)C + [NH2] (amino radical) | 357 |
| C-H | [CH2]C(C)CCCCN + [H] (hydrogen atom) | 426 |
| C-H | C[C](C)CCCCN + [H] (hydrogen atom) | 406 |
| C-H | CC(C)[CH]CCCN + [H] (hydrogen atom) | 414 |
| C-H | CC(C)C[CH]CCN + [H] (hydrogen atom) | 412 |
| C-H | CC(C)CC[CH]CN + [H] (hydrogen atom) | 415 |
| C-H | CC(C)CCC[CH]N + [H] (hydrogen atom) | 385 |
| N-H | CC(C)CCCC[NH] + [H] (hydrogen atom) | 415 |

CC(C)CCCS:

| bond | radicals formed | bond dissociation enthalpy (kJ/mol) |
| --- | --- | --- |
| C-C | [CH3] (methyl radical) + C[CH]CCCS | 368 |
| C-C | C[CH]C (isopropyl radical) + [CH2]CCS | 365 |
| C-C | [CH2]C(C)C + [CH2]CS | 368 |
| C-C | [CH2]CC(C)C + [CH2]S | 348 |
| C-S | [CH2]CCC(C)C + [SH] (sulfanyl radical) | 313 |
| C-H | [CH2]C(C)CCCS + [H] (hydrogen atom) | 426 |
| C-H | C[C](C)CCCS + [H] (hydrogen atom) | 404 |
| C-H | CC(C)[CH]CCS + [H] (hydrogen atom) | 414 |
| C-H | CC(C)C[CH]CS + [H] (hydrogen atom) | 409 |
| C-H | CC(C)CC[CH]S + [H] (hydrogen atom) | 393 |
| S-H | CC(C)CCC[S] + [H] (hydrogen atom) | 363 |

CC(C)CCC[N+](=O)[O-]:

| bond | radicals formed | bond dissociation enthalpy (kJ/mol) |
| --- | --- | --- |
| C-C | [CH3] (methyl radical) + C[CH]CCC[N+](=O)[O-] | 368 |
| C-C | C[CH]C (isopropyl radical) + [CH2]CC[N+](=O)[O-] | 368 |
| C-C | [CH2]C(C)C + [CH2]C[N+](=O)[O-] | 380 |
| C-C | [CH2]CC(C)C + [CH2][N+](=O)[O-] | 381 |
| C-H | [CH2]C(C)CCC[N+](=O)[O-] + [H] (hydrogen atom) | 426 |
| C-H | C[C](C)CCC[N+](=O)[O-] + [H] (hydrogen atom) | 406 |
| C-H | CC(C)[CH]CC[N+](=O)[O-] + [H] (hydrogen atom) | 417 |
| C-H | CC(C)C[CH]C[N+](=O)[O-] + [H] (hydrogen atom) | 414 |
| C-H | CC(C)CC[CH][N+](=O)[O-] + [H] (hydrogen atom) | 403 |
| C-N | [CH2]CCC(C)C + O=[N+][O-] | 262 |

CCCBr:

| bond | radicals formed | bond dissociation enthalpy (kJ/mol) |
| --- | --- | --- |
| C-C | [CH3] (methyl radical) + [CH2]CBr | 367 |
| C-C | [CH2]C (ethyl radical) + [CH2]Br | 374 |
| C-Br | [CH2]CC + [Br] (bromine atom) | 299 |
| C-H | [CH2]CCBr + [H] (hydrogen atom) | 426 |
| C-H | C[CH]CBr + [H] (hydrogen atom) | 400 |
| C-H | CC[CH]Br + [H] (hydrogen atom) | 414 |

CCCC(=O)OC:

| bond | radicals formed | bond dissociation enthalpy (kJ/mol) |
| --- | --- | --- |
| C-C | [CH3] (methyl radical) + [CH2]CC(=O)OC | 376 |
| C-C | [CH2]C (ethyl radical) + [CH2]C(=O)OC | 358 |
| C-C | [CH2]CC + CO[C]=O | 393 |
| C-O | CCC[C]=O + C[O] (methoxy radical) | 419 |
| C-O | CCCC([O])=O + [CH3] (methyl radical) | 366 |
| C-H | [CH2]CCC(=O)OC + [H] (hydrogen atom) | 426 |
| C-H | C[CH]CC(=O)OC + [H] (hydrogen atom) | 415 |
| C-H | CC[CH]C(=O)OC + [H] (hydrogen atom) | 394 |
| C-H | [CH2]OC(=O)CCC + [H] (hydrogen atom) | 415 |

CCCCC (pentane):

| bond | radicals formed | bond dissociation enthalpy (kJ/mol) |
| --- | --- | --- |
| C-C | [CH3] (methyl radical) + [CH2]CCC | 374 |
| C-C | [CH2]C (ethyl radical) + [CH2]CC | 370 |
| C-H | [CH2]CCCC + [H] (hydrogen atom) | 424 |
| C-H | C[CH]CCC + [H] (hydrogen atom) | 413 |
| C-H | CC[CH]CC + [H] (hydrogen atom) | 414 |

CCCCC=O:

| bond | radicals formed | bond dissociation enthalpy (kJ/mol) |
| --- | --- | --- |
| C-C | [CH3] (methyl radical) + [CH2]CCC=O | 374 |
| C-C | [CH2]C (ethyl radical) + [CH2]CC=O | 370 |
| C-C | [CH2]CC + [CH2]C=O | 346 |
| C-C | [CH2]CCC + [CH]=O (formyl radical) | 350 |
| C-H | [CH2]CCCC=O + [H] (hydrogen atom) | 425 |
| C-H | C[CH]CCC=O + [H] (hydrogen atom) | 413 |
| C-H | CC[CH]CC=O + [H] (hydrogen atom) | 414 |
| C-H | CCC[CH]C=O + [H] (hydrogen atom) | 379 |
| C-H | CCCC[C]=O + [H] (hydrogen atom) | 373 |

CCCCCC(=O)OC:

| bond | radicals formed | bond dissociation enthalpy (kJ/mol) |
| --- | --- | --- |
| C-C | [CH3] (methyl radical) + [CH2]CCCC(=O)OC | 373 |
| C-C | [CH2]C (ethyl radical) + [CH2]CCC(=O)OC | 371 |
| C-C | [CH2]CC + [CH2]CC(=O)OC | 373 |
| C-C | [CH2]CCC + [CH2]C(=O)OC | 359 |
| C-C | [CH2]CCCC + CO[C]=O | 393 |
| C-O | CCCCC[C]=O + C[O] (methoxy radical) | 419 |
| C-O | CCCCCC([O])=O + [CH3] (methyl radical) | 365 |
| C-H | [CH2]CCCCC(=O)OC + [H] (hydrogen atom) | 424 |
| C-H | C[CH]CCCC(=O)OC + [H] (hydrogen atom) | 414 |
| C-H | CC[CH]CCC(=O)OC + [H] (hydrogen atom) | 414 |
| C-H | CCC[CH]CC(=O)OC + [H] (hydrogen atom) | 417 |
| C-H | CCCC[CH]C(=O)OC + [H] (hydrogen atom) | 393 |
| C-H | [CH2]OC(=O)CCCCC + [H] (hydrogen atom) | 415 |